Bond lengths and angles, computed (gas phase, atoms numbered as in the SMILES, hydrogens last):

O=S(=O)(N[C@@H](F)Sc1cc(B(O)O)nc(S)n1)c1nnns1:

| bond | length (Å) |
| --- | --- |
| O1=S2 | 1.420 |
| S2=O3 | 1.415 |
| S2-N4 | 1.630 |
| N4-C5 | 1.427 |
| C5-F6 | 1.379 |
| C5-S7 | 1.801 |
| S7-C8 | 1.760 |
| C8:C9 | 1.396 |
| C9:C10 | 1.384 |
| C10-B11 | 1.580 |
| B11-O12 | 1.352 |
| B11-O13 | 1.355 |
| C10:N14 | 1.353 |
| N14:C15 | 1.328 |
| C15-S16 | 1.752 |
| C15:N17 | 1.339 |
| S2-C18 | 1.771 |
| C18:N19 | 1.306 |
| N19:N20 | 1.355 |
| N20:N21 | 1.281 |
| N21:S22 | 1.673 |
| N17:C8 | 1.324 |
| S22:C18 | 1.687 |

| angle | value (degrees) |
| --- | --- |
| O1-S2-O3 | 123.6 |
| O1-S2-N4 | 107.6 |
| O1-S2-C18 | 105.6 |
| O3-S2-N4 | 106.9 |
| O3-S2-C18 | 107.1 |
| N4-S2-C18 | 104.5 |
| S2-N4-C5 | 119.4 |
| N4-C5-F6 | 110.8 |
| N4-C5-S7 | 107.2 |
| F6-C5-S7 | 110.1 |
| C5-S7-C8 | 99.4 |
| S7-C8-C9 | 118.2 |
| S7-C8-N17 | 119.2 |
| C9-C8-N17 | 122.6 |

O=S(=O)(N[C@@H](O)[C@@H]1CCNCCc2nnsc21)c1c[nH]nn1:

| bond | length (Å) |
| --- | --- |
| O1=S2 | 1.422 |
| S2=O3 | 1.424 |
| S2-N4 | 1.615 |
| N4-C5 | 1.464 |
| C5-O6 | 1.401 |
| C5-C7 | 1.525 |
| C7-C8 | 1.534 |
| C8-C9 | 1.526 |
| C9-N10 | 1.465 |
| N10-C11 | 1.460 |
| C11-C12 | 1.529 |
| C12-C13 | 1.496 |
| C13:N14 | 1.368 |
| N14:N15 | 1.290 |
| N15:S16 | 1.673 |
| S16:C17 | 1.697 |
| S2-C18 | 1.758 |
| C18:C19 | 1.370 |
| C19:N20 | 1.347 |
| N20:N21 | 1.339 |
| N21:N22 | 1.300 |
| C17-C7 | 1.498 |
| N22:C18 | 1.360 |
| C17:C13 | 1.376 |

| angle | value (degrees) |
| --- | --- |
| O1-S2-O3 | 122.4 |
| O1-S2-N4 | 107.3 |
| O1-S2-C18 | 106.9 |
| O3-S2-N4 | 107.7 |
| O3-S2-C18 | 105.0 |
| N4-S2-C18 | 106.6 |
| S2-N4-C5 | 121.7 |
| N4-C5-O6 | 112.2 |
| N4-C5-C7 | 110.0 |
| O6-C5-C7 | 107.9 |
| C5-C7-C8 | 112.5 |
| C5-C7-C17 | 111.0 |
| C8-C7-C17 | 111.2 |
| C7-C8-C9 | 112.8 |

O=S(=O)(N[C@@H](O)/C=N\O)c1nn[nH]n1:

| bond | length (Å) |
| --- | --- |
| O1=S2 | 1.424 |
| S2=O3 | 1.415 |
| S2-N4 | 1.619 |
| N4-C5 | 1.471 |
| C5-O6 | 1.392 |
| C5-C7 | 1.500 |
| C7=N8 | 1.274 |
| N8-O9 | 1.404 |
| S2-C10 | 1.767 |
| C10:N11 | 1.353 |
| N11:N12 | 1.305 |
| N12:N13 | 1.322 |
| N13:N14 | 1.319 |
| N14:C10 | 1.325 |

| angle | value (degrees) |
| --- | --- |
| O1-S2-O3 | 123.5 |
| O1-S2-N4 | 106.0 |
| O1-S2-C10 | 106.0 |
| O3-S2-N4 | 108.4 |
| O3-S2-C10 | 107.0 |
| N4-S2-C10 | 104.4 |
| S2-N4-C5 | 116.5 |
| N4-C5-O6 | 111.4 |
| N4-C5-C7 | 109.2 |
| O6-C5-C7 | 107.1 |
| C5-C7-N8 | 125.2 |
| C7-N8-O9 | 110.6 |
| S2-C10-N11 | 123.2 |
| S2-C10-N14 | 123.5 |

O=S(=O)(N[C@@H](O)c1ccccc1)c1ccncn1:

| bond | length (Å) |
| --- | --- |
| O1=S2 | 1.424 |
| S2=O3 | 1.425 |
| S2-N4 | 1.608 |
| N4-C5 | 1.465 |
| C5-O6 | 1.396 |
| C5-C7 | 1.511 |
| C7:C8 | 1.390 |
| C8:C9 | 1.393 |
| C9:C10 | 1.389 |
| C10:C11 | 1.392 |
| C11:C12 | 1.388 |
| S2-C13 | 1.791 |
| C13:C14 | 1.383 |
| C14:C15 | 1.390 |
| C15:N16 | 1.333 |
| N16:C17 | 1.331 |
| C17:N18 | 1.334 |
| C12:C7 | 1.395 |
| N18:C13 | 1.331 |

| angle | value (degrees) |
| --- | --- |
| O1-S2-O3 | 122.4 |
| O1-S2-N4 | 107.6 |
| O1-S2-C13 | 105.5 |
| O3-S2-N4 | 107.6 |
| O3-S2-C13 | 105.3 |
| N4-S2-C13 | 107.6 |
| S2-N4-C5 | 123.7 |
| N4-C5-O6 | 112.3 |
| N4-C5-C7 | 108.6 |
| O6-C5-C7 | 109.5 |
| C5-C7-C8 | 121.2 |
| C5-C7-C12 | 119.0 |
| C8-C7-C12 | 119.8 |
| C7-C8-C9 | 119.9 |

O=S(=O)(N[C@@]1(C(F)(F)F)CCCCNCC1)c1cnccc1F:

| bond | length (Å) |
| --- | --- |
| O1=S2 | 1.424 |
| S2=O3 | 1.424 |
| S2-N4 | 1.621 |
| N4-C5 | 1.472 |
| C5-C6 | 1.537 |
| C6-F7 | 1.340 |
| C6-F8 | 1.333 |
| C6-F9 | 1.341 |
| C5-C10 | 1.538 |
| C10-C11 | 1.536 |
| C11-C12 | 1.528 |
| C12-C13 | 1.525 |
| C13-N14 | 1.466 |
| N14-C15 | 1.455 |
| C15-C16 | 1.524 |
| S2-C17 | 1.763 |
| C17:C18 | 1.393 |
| C18:N19 | 1.333 |
| N19:C20 | 1.335 |
| C20:C21 | 1.390 |
| C21:C22 | 1.378 |
| C22-F23 | 1.329 |
| C16-C5 | 1.531 |
| C22:C17 | 1.388 |

| angle | value (degrees) |
| --- | --- |
| O1-S2-O3 | 121.4 |
| O1-S2-N4 | 109.8 |
| O1-S2-C17 | 105.8 |
| O3-S2-N4 | 104.3 |
| O3-S2-C17 | 107.5 |
| N4-S2-C17 | 107.3 |
| S2-N4-C5 | 132.5 |
| N4-C5-C6 | 106.1 |
| N4-C5-C10 | 106.5 |
| N4-C5-C16 | 110.3 |
| C6-C5-C10 | 108.4 |
| C6-C5-C16 | 110.5 |
| C10-C5-C16 | 114.6 |
| C5-C6-F7 | 111.9 |

O=S(=O)(N[C@@]1(C(F)F)CCS[C@H]2NCCC[C@H]21)c1ccccc1:

| bond | length (Å) |
| --- | --- |
| O1=S2 | 1.428 |
| S2=O3 | 1.431 |
| S2-N4 | 1.634 |
| N4-C5 | 1.476 |
| C5-C6 | 1.535 |
| C6-F7 | 1.360 |
| C6-F8 | 1.355 |
| C5-C9 | 1.535 |
| C9-C10 | 1.520 |
| C10-S11 | 1.804 |
| S11-C12 | 1.822 |
| C12-N13 | 1.452 |
| N13-C14 | 1.460 |
| C14-C15 | 1.520 |
| C15-C16 | 1.524 |
| C16-C17 | 1.531 |
| S2-C18 | 1.762 |
| C18:C19 | 1.393 |
| C19:C20 | 1.386 |
| C20:C21 | 1.394 |
| C21:C22 | 1.389 |
| C22:C23 | 1.392 |
| C17-C5 | 1.556 |
| C23:C18 | 1.388 |
| C17-C12 | 1.547 |

| angle | value (degrees) |
| --- | --- |
| O1-S2-O3 | 121.6 |
| O1-S2-N4 | 104.8 |
| O1-S2-C18 | 108.1 |
| O3-S2-N4 | 109.7 |
| O3-S2-C18 | 106.9 |
| N4-S2-C18 | 104.5 |
| S2-N4-C5 | 127.3 |
| N4-C5-C6 | 104.9 |
| N4-C5-C9 | 104.0 |
| N4-C5-C17 | 112.4 |
| C6-C5-C9 | 111.3 |
| C6-C5-C17 | 110.7 |
| C9-C5-C17 | 113.1 |
| C5-C6-F7 | 111.5 |